Computed acidities of NNc1cc(S(N)(=O)=O)cc(C(N)=O)c1N (isolated molecules, 298.15 K, from a machine-learned potential, ±0.6 kcal/mol)

| ion formed | atom | deprotonation enthalpy (kcal/mol) |
| --- | --- | --- |
| [NH-]S(=O)(=O)c1cc(NN)c(N)c(C(N)=O)c1 | N | 338.7 |
| [NH-]c1c(NN)cc(S(N)(=O)=O)cc1C(N)=O | N | 339.8 |
| N[N-]c1cc(S(N)(=O)=O)cc(C(N)=O)c1N | N | 340.7 |
| [NH-]C(=O)c1cc(S(N)(=O)=O)cc(NN)c1N | N | 342.5 |
| [NH-]Nc1cc(S(N)(=O)=O)cc(C(N)=O)c1N | N | 367.6 |